Conformers, calculated (gas phase, atoms numbered as in the SMILES, hydrogens last, ±0.1 kcal/mol)

**CC(C)C(=N)CCCO**

conformer: shape | ΔE (kcal/mol)
1: C1-C2-C4-N5 126°; C2-C4-C6-C7 101°; C4-C6-C7-C8 51°; C6-C7-C8-O9 49°; C7-C8-O9-H24 -77°; hydrogen bond O9-H···N5 2.05 Å | 0.00
2: C1-C2-C4-N5 23°; C2-C4-C6-C7 89°; C4-C6-C7-C8 79°; C6-C7-C8-O9 -69°; C7-C8-O9-H24 62°; hydrogen bond O9-H···N5 2.02 Å | 0.87
3: C1-C2-C4-N5 66°; C2-C4-C6-C7 -176°; C4-C6-C7-C8 -85°; C6-C7-C8-O9 55°; C7-C8-O9-H24 23°; hydrogen bond O9-H···N5 1.99 Å | 0.92
4: C1-C2-C4-N5 122°; C2-C4-C6-C7 106°; C4-C6-C7-C8 79°; C6-C7-C8-O9 -74°; C7-C8-O9-H24 58°; hydrogen bond O9-H···N5 1.93 Å | 1.16
5: C1-C2-C4-N5 -103°; C2-C4-C6-C7 -157°; C4-C6-C7-C8 68°; C6-C7-C8-O9 59°; C7-C8-O9-H24 -178° | 2.15

**CN(C)[C@]1(Cl)C[C@@H](C(=O)O[C@@H](O[C@@]23CCC[C@@H]2SCN3)C(N)=O)C1**

1: C1-N2-C4-Cl5 66°; C6-C7-C8-O9 -26°; C7-C8-O10-C11 169°; C8-O10-C11-O12 129°; O10-C11-O12-C13 -92° | 0.00
2: C1-N2-C4-Cl5 64°; C6-C7-C8-O9 100°; C7-C8-O10-C11 167°; C8-O10-C11-O12 164°; O10-C11-O12-C13 -117°; hydrogen bond N22-H···N20 2.25 Å | 3.34
3: C1-N2-C4-Cl5 -65°; C6-C7-C8-O9 116°; C7-C8-O10-C11 178°; C8-O10-C11-O12 -70°; O10-C11-O12-C13 -92° | 3.97
4: C1-N2-C4-Cl5 -63°; C6-C7-C8-O9 27°; C7-C8-O10-C11 -173°; C8-O10-C11-O12 94°; O10-C11-O12-C13 -126°; hydrogen bond N20-H···O9 2.00 Å | 5.05
5: C1-N2-C4-Cl5 64°; C6-C7-C8-O9 51°; C7-C8-O10-C11 -180°; C8-O10-C11-O12 -71°; O10-C11-O12-C13 -76° | 7.23

**CN(C)[C@]1(Cl)C[C@@H](C(=O)O[C@@H](O[C@@]23CCC[C@H]2SCN3)C(N)=O)C1**

1: C1-N2-C4-Cl5 64°; C6-C7-C8-O9 107°; C7-C8-O10-C11 172°; C8-O10-C11-O12 105°; O10-C11-O12-C13 -87°; hydrogen bond N20-H···O9 2.23 Å | 0.00
2: C1-N2-C4-Cl5 66°; C6-C7-C8-O9 146°; C7-C8-O10-C11 -171°; C8-O10-C11-O12 127°; O10-C11-O12-C13 -104° | 1.08
3: C1-N2-C4-Cl5 64°; C6-C7-C8-O9 -115°; C7-C8-O10-C11 -175°; C8-O10-C11-O12 159°; O10-C11-O12-C13 -99° | 3.50
4: C1-N2-C4-Cl5 -64°; C6-C7-C8-O9 -145°; C7-C8-O10-C11 168°; C8-O10-C11-O12 172°; O10-C11-O12-C13 -106° | 3.53
5: C1-N2-C4-Cl5 65°; C6-C7-C8-O9 130°; C7-C8-O10-C11 176°; C8-O10-C11-O12 112°; O10-C11-O12-C13 -127°; hydrogen bond N22-H···N20 2.15 Å | 4.11

**CN(C)[C@]1(Cl)C[C@H](C(=O)O[C@@H](O[C@@]23CCC[C@@H]2SCN3)C(N)=O)C1**

1: C1-N2-C4-Cl5 66°; C6-C7-C8-O9 0°; C7-C8-O10-C11 167°; C8-O10-C11-O12 129°; O10-C11-O12-C13 -91° | 0.00
2: C1-N2-C4-Cl5 -66°; C6-C7-C8-O9 6°; C7-C8-O10-C11 166°; C8-O10-C11-O12 141°; O10-C11-O12-C13 -101° | 3.45
3: C1-N2-C4-Cl5 67°; C6-C7-C8-O9 6°; C7-C8-O10-C11 -179°; C8-O10-C11-O12 108°; O10-C11-O12-C13 -129°; hydrogen bond N20-H···O23 2.11 Å | 3.81
4: C1-N2-C4-Cl5 67°; C6-C7-C8-O9 -5°; C7-C8-O10-C11 175°; C8-O10-C11-O12 96°; O10-C11-O12-C13 -127°; hydrogen bond N20-H···O9 2.00 Å | 3.85
5: C1-N2-C4-Cl5 -66°; C6-C7-C8-O9 128°; C7-C8-O10-C11 -178°; C8-O10-C11-O12 103°; O10-C11-O12-C13 -119°; hydrogen bond N20-H···O9 2.06 Å | 5.26

**CO[C@@H](CO)C[N+](=O)[O-]**

1: C1-O2-C3-C4 91°; O2-C3-C4-O5 57°; C3-C4-O5-H16 -52°; O2-C3-C6-N7 61°; C3-C6-N7-O8 -135° | 0.00
2: C1-O2-C3-C4 165°; O2-C3-C4-O5 169°; C3-C4-O5-H16 -85°; O2-C3-C6-N7 -59°; C3-C6-N7-O8 101°; hydrogen bond O5-H···O9 2.23 Å | 0.42
3: C1-O2-C3-C4 69°; O2-C3-C4-O5 170°; C3-C4-O5-H16 -82°; O2-C3-C6-N7 -69°; C3-C6-N7-O8 -74°; hydrogen bond O5-H···O8 2.15 Å | 1.53
4: C1-O2-C3-C4 156°; O2-C3-C4-O5 178°; C3-C4-O5-H16 175°; O2-C3-C6-N7 74°; C3-C6-N7-O8 54° | 1.97
5: C1-O2-C3-C4 87°; O2-C3-C4-O5 -162°; C3-C4-O5-H16 -86°; O2-C3-C6-N7 179°; C3-C6-N7-O8 88°; hydrogen bond O5-H···O8 2.13 Å | 2.63

**CO/C(CN(C)C)=N/Cc1ccc(C#N)cc1**

1: C1-O2-C3-C4 180°; O2-C3-C4-N5 122°; C3-C4-N5-C6 -61°; C3-N8-C9-C10 107°; N8-C9-C10-C11 49° | 0.00
2: C1-O2-C3-C4 179°; O2-C3-C4-N5 124°; C3-C4-N5-C6 177°; C3-N8-C9-C10 105°; N8-C9-C10-C11 -135° | 0.00
3: C1-O2-C3-C4 -180°; O2-C3-C4-N5 -118°; C3-C4-N5-C6 65°; C3-N8-C9-C10 147°; N8-C9-C10-C11 -6° | 0.78
4: C1-O2-C3-C4 -177°; O2-C3-C4-N5 -127°; C3-C4-N5-C6 -174°; C3-N8-C9-C10 64°; N8-C9-C10-C11 -133° | 0.83
5: C1-O2-C3-C4 180°; O2-C3-C4-N5 113°; C3-C4-N5-C6 174°; C3-N8-C9-C10 -82°; N8-C9-C10-C11 137° | 0.99